## Calculated proton affinities of COC(=O)NC(=O)NF (isolated molecules, 298.15 K, machine-learned potential, ±2 kJ/mol)

ion formed: atom; proton affinity (kJ/mol)
COC(=O)NC(=[OH+])NF: O; 848.2
COC(=[OH+])NC(=O)NF: O; 846.0